# Electron affinities of radicals (calculated, isolated molecules, 298.15 K, machine-learned potential, ±0.5 kcal/mol)

radical,anion,electron affinity (kcal/mol)
CSCC[C](C)C(N)=O,CSCC[C-](C)C(N)=O,35.4
O=C(O)[C]1COC(S)C1,O=C(O)[C-]1COC(S)C1,44.5
C=C[C](C(=O)O)S(C)=O,C=C[C-](C(=O)O)S(C)=O,61.3
[CH2]S(=O)C(C=C)C(=O)O,C=CC(C(=O)O)S([CH2-])=O,61.6
O=C(O)C1COC([S])C1,O=C(O)C1COC([S-])C1,63.3
N#CC(N)C[S],N#CC(N)C[S-],63.5
CSCCC(C)C([NH])=O,CSCCC(C)C([NH-])=O,70.8
[O]C(=O)C1COC(S)C1,O=C([O-])C1COC(S)C1,90.8
C=CC(C([O])=O)S(C)=O,C=CC(C(=O)[O-])S(C)=O,96.0